**Conformers, computed (gas phase, atoms numbered as in the SMILES, hydrogens last, from a machine-learned potential, ±0.4 kJ/mol)**

CC(C)(CS(N)(=O)=O)[C@@H]1CC[C@](/C=N/O)(C(=O)OCBr)C1

| conformer | shape | ΔE (kJ/mol) |
| --- | --- | --- |
| 1 | C1-C2-C4-S5 -69°; C2-C4-S5-N6 -83°; C4-S5-N6-H30 -115°; C1-C2-C9-C10 -52°; C11-C12-C13-N14 16° | 0.00 |
| 2 | C1-C2-C4-S5 -68°; C2-C4-S5-N6 172°; C4-S5-N6-H30 -114°; C1-C2-C9-C10 -57°; C11-C12-C13-N14 0° | 4.02 |
| 3 | C1-C2-C4-S5 -64°; C2-C4-S5-N6 177°; C4-S5-N6-H30 -116°; C1-C2-C9-C10 -60°; C11-C12-C13-N14 -4° | 4.57 |
| 4 | C1-C2-C4-S5 -77°; C2-C4-S5-N6 171°; C4-S5-N6-H30 120°; C1-C2-C9-C10 177°; C11-C12-C13-N14 0° | 7.52 |
| 5 | C1-C2-C4-S5 169°; C2-C4-S5-N6 -77°; C4-S5-N6-H30 117°; C1-C2-C9-C10 62°; C11-C12-C13-N14 3° | 9.91 |

CC(C)(CS(N)(=O)=O)c1ccoc1

| conformer | shape | ΔE (kJ/mol) |
| --- | --- | --- |
| 1 | C1-C2-C4-S5 72°; C2-C4-S5-N6 76°; C4-S5-N6-H22 -99°; C1-C2-C9-C10 163° | 0.00 |
| 2 | C1-C2-C4-S5 56°; C2-C4-S5-N6 176°; C4-S5-N6-H22 -115°; C1-C2-C9-C10 55° | 2.90 |
| 3 | C1-C2-C4-S5 49°; C2-C4-S5-N6 -79°; C4-S5-N6-H22 117°; C1-C2-C9-C10 55° | 4.85 |
| 4 | C1-C2-C4-S5 72°; C2-C4-S5-N6 79°; C4-S5-N6-H22 116°; C1-C2-C9-C10 57° | 5.59 |
| 5 | C1-C2-C4-S5 177°; C2-C4-S5-N6 178°; C4-S5-N6-H22 -117°; C1-C2-C9-C10 58° | 6.14 |

CC(C)(CS(N)(=O)=O)c1nc[nH]n1

| conformer | shape | ΔE (kJ/mol) |
| --- | --- | --- |
| 1 | C1-C2-C4-S5 -156°; C2-C4-S5-N6 -48°; C4-S5-N6-H22 -70°; C1-C2-C9-N10 -156°; hydrogen bond N6-H···N10 2.09 Å | 0.00 |
| 2 | C1-C2-C4-S5 -169°; C2-C4-S5-N6 101°; C4-S5-N6-H22 76°; C1-C2-C9-N10 89°; hydrogen bond N6-H···N10 2.11 Å | 0.47 |
| 3 | C1-C2-C4-S5 53°; C2-C4-S5-N6 167°; C4-S5-N6-H22 -107°; C1-C2-C9-N10 -172° | 1.97 |
| 4 | C1-C2-C4-S5 -158°; C2-C4-S5-N6 -51°; C4-S5-N6-H22 -142°; C1-C2-C9-N10 34° | 4.34 |
| 5 | C1-C2-C4-S5 -53°; C2-C4-S5-N6 81°; C4-S5-N6-H22 119°; C1-C2-C9-N10 -21° | 6.81 |

CC(C)(CS(N)(=O)=O)c1nn[nH]n1

| conformer | shape | ΔE (kJ/mol) |
| --- | --- | --- |
| 1 | C1-C2-C4-S5 53°; C2-C4-S5-N6 53°; C4-S5-N6-H22 103°; C1-C2-C9-N10 -175° | 0.00 |
| 2 | C1-C2-C4-S5 -55°; C2-C4-S5-N6 80°; C4-S5-N6-H22 119°; C1-C2-C9-N10 -18° | 1.40 |
| 3 | C1-C2-C4-S5 64°; C2-C4-S5-N6 -179°; C4-S5-N6-H22 114°; C1-C2-C9-N10 68° | 1.76 |
| 4 | C1-C2-C4-S5 62°; C2-C4-S5-N6 -180°; C4-S5-N6-H22 -118°; C1-C2-C9-N10 -59° | 2.29 |
| 5 | C1-C2-C4-S5 -62°; C2-C4-S5-N6 180°; C4-S5-N6-H22 -117°; C1-C2-C9-N10 -121° | 2.68 |

CC(C)(CS(N)(=O)=O)c1nnno1

| conformer | shape | ΔE (kJ/mol) |
| --- | --- | --- |
| 1 | C1-C2-C4-S5 -178°; C2-C4-S5-N6 62°; C4-S5-N6-H22 -117°; C1-C2-C9-N10 -126° | 0.00 |
| 2 | C1-C2-C4-S5 -172°; C2-C4-S5-N6 -161°; C4-S5-N6-H22 105°; C1-C2-C9-N10 -70° | 0.38 |
| 3 | C1-C2-C4-S5 62°; C2-C4-S5-N6 180°; C4-S5-N6-H22 -116°; C1-C2-C9-N10 120° | 2.95 |
| 4 | C1-C2-C4-S5 58°; C2-C4-S5-N6 -80°; C4-S5-N6-H22 -116°; C1-C2-C9-N10 17° | 4.13 |
| 5 | C1-C2-C4-S5 75°; C2-C4-S5-N6 79°; C4-S5-N6-H22 110°; C1-C2-C9-N10 117° | 6.32 |

CC(C)(CS(N)(=O)=O)c1onnc1NCCO

| conformer | shape | ΔE (kJ/mol) |
| --- | --- | --- |
| 1 | C1-C2-C4-S5 -46°; C2-C4-S5-N6 -167°; C4-S5-N6-H26 110°; C1-C2-C9-O10 -155°; N12-C13-N14-C15 10°; hydrogen bond N14-H···O7 2.14 Å | 0.00 |
| 2 | C1-C2-C4-S5 47°; C2-C4-S5-N6 175°; C4-S5-N6-H26 -112°; C1-C2-C9-O10 46°; N12-C13-N14-C15 20°; hydrogen bond N14-H···O7 2.10 Å | 2.53 |
| 3 | C1-C2-C4-S5 58°; C2-C4-S5-N6 162°; C4-S5-N6-H26 73°; C1-C2-C9-O10 -14°; N12-C13-N14-C15 -106°; hydrogen bond N6-H···O17 2.14 Å; hydrogen bond O17-H···O8 2.07 Å | 4.67 |
| 4 | C1-C2-C4-S5 169°; C2-C4-S5-N6 165°; C4-S5-N6-H26 126°; C1-C2-C9-O10 56°; N12-C13-N14-C15 23° | 7.10 |
| 5 | C1-C2-C4-S5 54°; C2-C4-S5-N6 -81°; C4-S5-N6-H26 118°; C1-C2-C9-O10 26°; N12-C13-N14-C15 -66°; hydrogen bond O17-H···N12 2.04 Å | 8.99 |